**Computed bond strengths (isolated molecules, 298.15 K, ±0.019 eV)**

**CCCCC#N**

bond: radicals formed; bond dissociation enthalpy (eV)
C-C: [CH2]CC + [CH2]C#N; 3.622
C-C: [CH3] (methyl radical) + [CH2]CCC#N; 3.901
C-C: [CH2]C (ethyl radical) + [CH2]CC#N; 3.918
C-H: CCC[CH]C#N + [H] (hydrogen atom); 4.041
C-H: C[CH]CCC#N + [H] (hydrogen atom); 4.298
C-H: CC[CH]CC#N + [H] (hydrogen atom); 4.350
C-H: [CH2]CCCC#N + [H] (hydrogen atom); 4.396
C-C: [CH2]CCC + [C]#N; 5.266

**CCCCC(=O)O**

C-C: [CH2]CC + [CH2]C(=O)O; 3.732
C-C: [CH2]C (ethyl radical) + [CH2]CC(=O)O; 3.854
C-C: [CH3] (methyl radical) + [CH2]CCC(=O)O; 3.887
C-C: [CH2]CCC + O=[C]O; 4.040
C-H: CCC[CH]C(=O)O + [H] (hydrogen atom); 4.075
C-H: C[CH]CCC(=O)O + [H] (hydrogen atom); 4.287
C-H: CC[CH]CC(=O)O + [H] (hydrogen atom); 4.310
C-H: [CH2]CCCC(=O)O + [H] (hydrogen atom); 4.398
C-O: CCCC[C]=O + [OH] (hydroxyl radical); 4.746
O-H: CCCCC([O])=O + [H] (hydrogen atom); 4.747

**CCCCC(C)(C)C**

C-C: [CH2]CCC + C[C](C)C (tert-butyl radical); 3.713
C-C: CCCC[C](C)C + [CH3] (methyl radical); 3.765
C-C: [CH2]C (ethyl radical) + [CH2]CC(C)(C)C; 3.807
C-C: [CH2]CC + [CH2]C(C)(C)C; 3.842
C-C: [CH3] (methyl radical) + [CH2]CCC(C)(C)C; 3.879
C-H: CC[CH]CC(C)(C)C + [H] (hydrogen atom); 4.261
C-H: C[CH]CCC(C)(C)C + [H] (hydrogen atom); 4.282
C-H: CCC[CH]C(C)(C)C + [H] (hydrogen atom); 4.306
C-H: [CH2]CCCC(C)(C)C + [H] (hydrogen atom); 4.395
C-H: [CH2]C(C)(C)CCCC + [H] (hydrogen atom); 4.425

**CCCCC(C)=O**

C-C: [CH2]CCC + C[C]=O (acetyl radical); 3.628
C-C: [CH2]CC + [CH2]C(C)=O; 3.638
C-C: CCCC[C]=O + [CH3] (methyl radical); 3.658
C-C: [CH2]C (ethyl radical) + [CH2]CC(C)=O; 3.843
C-C: [CH3] (methyl radical) + [CH2]CCC(C)=O; 3.882
C-H: CCC[CH]C(C)=O + [H] (hydrogen atom); 3.982
C-H: [CH2]C(=O)CCCC + [H] (hydrogen atom); 4.187
C-H: C[CH]CCC(C)=O + [H] (hydrogen atom); 4.292
C-H: CC[CH]CC(C)=O + [H] (hydrogen atom); 4.318
C-H: [CH2]CCCC(C)=O + [H] (hydrogen atom); 4.392

**CCCCCC(=O)O**

C-C: [CH2]CCC + [CH2]C(=O)O; 3.726
C-C: [CH2]C (ethyl radical) + [CH2]CCC(=O)O; 3.842
C-C: [CH2]CC + [CH2]CC(=O)O; 3.865
C-C: [CH3] (methyl radical) + [CH2]CCCC(=O)O; 3.873
C-C: [CH2]CCCC + O=[C]O; 4.038
C-H: CCCC[CH]C(=O)O + [H] (hydrogen atom); 4.095
C-H: C[CH]CCCC(=O)O + [H] (hydrogen atom); 4.291
C-H: CC[CH]CCC(=O)O + [H] (hydrogen atom); 4.299
C-H: CCC[CH]CC(=O)O + [H] (hydrogen atom); 4.304
C-H: [CH2]CCCCC(=O)O + [H] (hydrogen atom); 4.394
C-O: CCCCC[C]=O + [OH] (hydroxyl radical); 4.741
O-H: CCCCCC([O])=O + [H] (hydrogen atom); 4.741

**CCCCCCl**

C-Cl: [CH2]CCCC + [Cl] (chlorine atom); 3.689
C-C: [CH2]CCC + [CH2]Cl; 3.841
C-C: [CH2]C (ethyl radical) + [CH2]CCCl; 3.853
C-C: [CH2]CC + [CH2]CCl; 3.858
C-C: [CH3] (methyl radical) + [CH2]CCCCl; 3.873
C-H: CCCC[CH]Cl + [H] (hydrogen atom); 4.229
C-H: CCC[CH]CCl + [H] (hydrogen atom); 4.259
C-H: C[CH]CCCCl + [H] (hydrogen atom); 4.282
C-H: CC[CH]CCCl + [H] (hydrogen atom); 4.306
C-H: [CH2]CCCCCl + [H] (hydrogen atom); 4.399

**CCCCCN**

C-C: [CH2]CCC + [CH2]N; 3.542
C-N: [CH2]CCCC + [NH2] (amino radical); 3.698
C-C: [CH2]C (ethyl radical) + [CH2]CCN; 3.829
C-C: [CH2]CC + [CH2]CN; 3.858
C-C: [CH3] (methyl radical) + [CH2]CCCN; 3.880
C-H: CCCC[CH]N + [H] (hydrogen atom); 3.990
C-H: CC[CH]CCN + [H] (hydrogen atom); 4.274
C-H: C[CH]CCCN + [H] (hydrogen atom); 4.280
C-H: CCC[CH]CN + [H] (hydrogen atom); 4.298
N-H: CCCCC[NH] + [H] (hydrogen atom); 4.316
C-H: [CH2]CCCCN + [H] (hydrogen atom); 4.400

**CCCCCl**

C-Cl: [CH2]CCC + [Cl] (chlorine atom); 3.687
C-C: [CH2]C (ethyl radical) + [CH2]CCl; 3.842
C-C: [CH2]CC + [CH2]Cl; 3.843
C-C: [CH3] (methyl radical) + [CH2]CCCl; 3.894
C-H: CCC[CH]Cl + [H] (hydrogen atom); 4.228
C-H: CC[CH]CCl + [H] (hydrogen atom); 4.247
C-H: C[CH]CCCl + [H] (hydrogen atom); 4.295
C-H: [CH2]CCCCl + [H] (hydrogen atom); 4.393